Calculated reaction energies (gas phase, 298.15 K, from a machine-learned potential, ±4 kJ/mol)

| reaction | ΔH (kJ/mol) | Gibbs energy of reaction (kJ/mol) | log10 K |
| --- | --- | --- | --- |
| CCc1cccc2ccc(Cl)cc12 + nitric acid, O[N+](=O)[O-] ⇌ CCc1c([N+](=O)[O-])ccc2ccc(Cl)cc12 + water, O | -115.3 | -108.0 | 18.9 |
| CCc1cccc2ccc(Cl)cc12 + methane, C ⇌ ethane, CC + Cc1cccc2ccc(Cl)cc12 | 8.8 | 4.8 | -0.8 |
| CCc1cccc2ccc(Cl)cc12 + chlorine, ClCl ⇌ CCc1ccc(Cl)c2ccc(Cl)cc12 + hydrogen chloride, Cl | -121.5 | -119.3 | 20.9 |
| CCc1cccc2ccc(Cl)cc12 + chlorine, ClCl ⇌ ClCCc1cccc2ccc(Cl)cc12 + hydrogen chloride, Cl | -119.8 | -117.7 | 20.6 |
| O=[N+]([O-])c1ccc(C[SiH2]c2ccc(F)cc2)cc1 + methane, C ⇌ C[SiH2]c1ccc(F)cc1 + Cc1ccc([N+](=O)[O-])cc1 | 12.8 | -4.8 | 0.8 |
| O=[N+]([O-])c1ccc(C[SiH2]c2ccc(F)cc2)cc1 + 3 hydrogen, [H][H] ⇌ Nc1ccc(C[SiH2]c2ccc(F)cc2)cc1 + 2 water, O | -453.0 | -440.2 | 77.1 |
| O=[N+]([O-])c1ccc(C[SiH2]c2ccc(F)cc2)cc1 + chlorine, ClCl ⇌ O=[N+]([O-])c1ccc(C[SiH2]c2ccc(F)cc2)cc1Cl + hydrogen chloride, Cl | -94.4 | -91.0 | 16.0 |
| O=[N+]([O-])c1ccc(C[SiH2]c2ccc(F)cc2)cc1 + chlorine, ClCl ⇌ O=[N+]([O-])c1ccc(C[SiH2]c2ccc(F)cc2)c(Cl)c1 + hydrogen chloride, Cl | -120.7 | -116.2 | 20.4 |